**Enthalpies of isomers of C11H12BNO4 (calculated, isolated molecules, 298.15 K, from a machine-learned potential, ±0.012 eV)**

isomer: relative enthalpy (eV)
Cc1ccc([C@@H]2C(=O)NC(=O)[C@@H]2B(O)O)cc1: 0.050
Cc1ccc([C@@H]2C(=O)NC(=O)[C@H]2B(O)O)cc1: 0.000